# Conformers, computed (isolated molecules, atoms numbered as in the SMILES, hydrogens last, from a machine-learned potential, ±0.4 kJ/mol)

## CSc1cccc([P@@](C)[C@@H](C#CO)C(F)(F)F)c1Br

{"conformer": "1", "shape": "C1-S2-C3-C4 108°; C6-C7-P8-C9 -21°; C7-P8-C10-C11 52°; P8-C10-C14-F15 -63°", "energy_above_the_lowest_kj_per_mol": 0.0}
{"conformer": "2", "shape": "C1-S2-C3-C4 -106°; C6-C7-P8-C9 5°; C7-P8-C10-C11 -165°; P8-C10-C14-F15 -57°", "energy_above_the_lowest_kj_per_mol": 1.4}
{"conformer": "3", "shape": "C1-S2-C3-C4 107°; C6-C7-P8-C9 2°; C7-P8-C10-C11 -166°; P8-C10-C14-F15 64°", "energy_above_the_lowest_kj_per_mol": 2.3}
{"conformer": "4", "shape": "C1-S2-C3-C4 -105°; C6-C7-P8-C9 -25°; C7-P8-C10-C11 61°; P8-C10-C14-F15 180°", "energy_above_the_lowest_kj_per_mol": 3.9}
{"conformer": "5", "shape": "C1-S2-C3-C4 106°; C6-C7-P8-C9 -20°; C7-P8-C10-C11 -45°; P8-C10-C14-F15 171°", "energy_above_the_lowest_kj_per_mol": 6.0}

## CSc1cccc([P@@](C)[C@H](C#CO)C(F)(F)F)c1Br

{"conformer": "1", "shape": "C1-S2-C3-C4 107°; C6-C7-P8-C9 -1°; C7-P8-C10-C11 -61°; P8-C10-C14-F15 62°", "energy_above_the_lowest_kj_per_mol": 0.0}
{"conformer": "2", "shape": "C1-S2-C3-C4 107°; C6-C7-P8-C9 -1°; C7-P8-C10-C11 -59°; P8-C10-C14-F15 63°", "energy_above_the_lowest_kj_per_mol": 0.0}
{"conformer": "3", "shape": "C1-S2-C3-C4 -107°; C6-C7-P8-C9 1°; C7-P8-C10-C11 -60°; P8-C10-C14-F15 -56°", "energy_above_the_lowest_kj_per_mol": 2.4}
{"conformer": "4", "shape": "C1-S2-C3-C4 107°; C6-C7-P8-C9 -101°; C7-P8-C10-C11 -70°; P8-C10-C14-F15 -61°", "energy_above_the_lowest_kj_per_mol": 9.0}
{"conformer": "5", "shape": "C1-S2-C3-C4 107°; C6-C7-P8-C9 -101°; C7-P8-C10-C11 -70°; P8-C10-C14-F15 -61°", "energy_above_the_lowest_kj_per_mol": 10.2}

## CSc1cccc(S(=O)(=O)N[C@@H]2CCN(C(N)=O)C2)n1

{"conformer": "1", "shape": "C1-S2-C3-C4 -173°; C6-C7-S8-O9 109°; C7-S8-N11-C12 82°; S8-N11-C12-C13 -53°; C14-N15-C16-N17 -15°", "energy_above_the_lowest_kj_per_mol": 0.0}
{"conformer": "2", "shape": "C1-S2-C3-C4 -174°; C6-C7-S8-O9 116°; C7-S8-N11-C12 64°; S8-N11-C12-C13 42°; C14-N15-C16-N17 169°", "energy_above_the_lowest_kj_per_mol": 2.8}
{"conformer": "3", "shape": "C1-S2-C3-C4 -174°; C6-C7-S8-O9 128°; C7-S8-N11-C12 -71°; S8-N11-C12-C13 -135°; C14-N15-C16-N17 172°", "energy_above_the_lowest_kj_per_mol": 3.7}
{"conformer": "4", "shape": "C1-S2-C3-C4 -179°; C6-C7-S8-O9 120°; C7-S8-N11-C12 65°; S8-N11-C12-C13 -93°; C14-N15-C16-N17 174°", "energy_above_the_lowest_kj_per_mol": 5.3}
{"conformer": "5", "shape": "C1-S2-C3-C4 178°; C6-C7-S8-O9 120°; C7-S8-N11-C12 -130°; S8-N11-C12-C13 -171°; C14-N15-C16-N17 175°", "energy_above_the_lowest_kj_per_mol": 7.8}

## CSc1cccc(SC[C@@H]2CCCCO2)c1

{"conformer": "1", "shape": "C1-S2-C3-C4 96°; C6-C7-S8-C9 174°; C7-S8-C9-C10 -172°; S8-C9-C10-C11 -63°; C9 on C10 equatorial", "energy_above_the_lowest_kj_per_mol": 0.0}
{"conformer": "2", "shape": "C1-S2-C3-C4 -2°; C6-C7-S8-C9 -132°; C7-S8-C9-C10 88°; S8-C9-C10-C11 -68°; C9 on C10 axial", "energy_above_the_lowest_kj_per_mol": 1.6}
{"conformer": "3", "shape": "C1-S2-C3-C4 179°; C6-C7-S8-C9 -47°; C7-S8-C9-C10 -62°; S8-C9-C10-C11 -69°; C9 on C10 axial", "energy_above_the_lowest_kj_per_mol": 1.9}
{"conformer": "4", "shape": "C1-S2-C3-C4 108°; C6-C7-S8-C9 151°; C7-S8-C9-C10 -76°; S8-C9-C10-C11 -171°; C9 on C10 equatorial", "energy_above_the_lowest_kj_per_mol": 1.9}
{"conformer": "5", "shape": "C1-S2-C3-C4 1°; C6-C7-S8-C9 130°; C7-S8-C9-C10 -64°; S8-C9-C10-C11 -67°; C9 on C10 axial", "energy_above_the_lowest_kj_per_mol": 3.1}